Conformers, calculated (isolated molecules, atoms numbered as in the SMILES, hydrogens last, from a machine-learned potential, ±0.4 kJ/mol):

Fc1ccc(/C=C/C=C/C=C\[SiH3])cc1

conformer,shape,relative energy (kJ/mol)
1,C4-C5-C6-C7 -179°; C6-C7-C8-C9 -180°; C8-C9-C10-C11 -178°,0.0
2,C4-C5-C6-C7 -169°; C6-C7-C8-C9 25°; C8-C9-C10-C11 -180°,13.3
3,C4-C5-C6-C7 11°; C6-C7-C8-C9 25°; C8-C9-C10-C11 180°,13.6
4,C4-C5-C6-C7 13°; C6-C7-C8-C9 31°; C8-C9-C10-C11 37°,25.5
5,C4-C5-C6-C7 -167°; C6-C7-C8-C9 28°; C8-C9-C10-C11 -38°,27.7

Fc1ccc(/C=C/C=C\C=C\[SiH3])cc1

conformer,shape,relative energy (kJ/mol)
1,C4-C5-C6-C7 -177°; C6-C7-C8-C9 180°; C8-C9-C10-C11 180°,0.0
2,C4-C5-C6-C7 176°; C6-C7-C8-C9 174°; C8-C9-C10-C11 -40°,12.6
3,C4-C5-C6-C7 -164°; C6-C7-C8-C9 40°; C8-C9-C10-C11 -176°,14.2
4,C4-C5-C6-C7 175°; C6-C7-C8-C9 39°; C8-C9-C10-C11 -172°,14.7

COC(=O)c1cc(-c2ccccc2)on1

conformer,shape,relative energy (kJ/mol)
1,C1-O2-C3-O4 0°; O2-C3-C5-C6 -180°; C6-C7-C8-C9 -180°,0.0
2,C1-O2-C3-O4 0°; O2-C3-C5-C6 0°; C6-C7-C8-C9 0°,4.9
3,C1-O2-C3-O4 176°; O2-C3-C5-C6 168°; C6-C7-C8-C9 -4°,29.5

NS(=O)(=O)c1cnc(OC2CCCCC2)nc1

conformer,shape,relative energy (kJ/mol)
1,H18-N1-S2-O3 142°; N1-S2-C5-C6 109°; N7-C8-O9-C10 2°; C8-O9-C10-C11 -159°; O9 on C10 equatorial,0.0
2,H18-N1-S2-O3 12°; N1-S2-C5-C6 -80°; N7-C8-O9-C10 180°; C8-O9-C10-C11 158°; O9 on C10 equatorial,0.0
3,H18-N1-S2-O3 3°; N1-S2-C5-C6 89°; N7-C8-O9-C10 -179°; C8-O9-C10-C11 82°; O9 on C10 equatorial,0.1
4,H18-N1-S2-O3 -124°; N1-S2-C5-C6 100°; N7-C8-O9-C10 3°; C8-O9-C10-C11 80°; O9 on C10 axial,1.0
5,H18-N1-S2-O3 -129°; N1-S2-C5-C6 94°; N7-C8-O9-C10 -3°; C8-O9-C10-C11 159°; O9 on C10 axial,1.2

OB(O)CC#CBr

conformer,shape,relative energy (kJ/mol)
1,H8-O1-B2-O3 0°; O1-B2-O3-H9 180°; O1-B2-C4-C5 -178°,0.0
2,H8-O1-B2-O3 180°; O1-B2-O3-H9 -180°; O1-B2-C4-C5 1°,11.1
3,H8-O1-B2-O3 0°; O1-B2-O3-H9 180°; O1-B2-C4-C5 2°,15.5

N#CO/N=C(\Cl)c1nnn[nH]1

conformer,shape,relative energy (kJ/mol)
1,C2-O3-N4-C5 -180°; N4-C5-C7-N8 180°,0.0
2,C2-O3-N4-C5 179°; N4-C5-C7-N8 0°,13.4